## Calculated geometry and vibrations of C#C[C@]1(CCl)S[C@@](CS)(CN[C@H]2CCCCS2)C[C@H]1NC, C15H25ClN2S3 (isolated molecules, Å, at the energy minimum)

Frequencies (harmonic, cm-1): 19, 27, 39, 44, 67, 77, 88, 90, 116, 118, 130, 148, 162, 195, 198, 210, 231, 249, 282, 289, 295, 322, 325, 334, 341, 364, 377, 390, 403, 430, 447, 458, 470, 521, 534, 584, 600, 649, 655, 656, 666, 692, 700, 715, 785, 794, 800, 832, 843, 858, 859, 874, 901, 920, 942, 961, 975, 985, 1013, 1031, 1042, 1049, 1076, 1084, 1094, 1105, 1118, 1120, 1138, 1144, 1173, 1185, 1194, 1201, 1231, 1236, 1251, 1252, 1267, 1280, 1285, 1296, 1304, 1318, 1325, 1332, 1346, 1362, 1378, 1386, 1392, 1399, 1402, 1456, 1462, 1471, 1474, 1475, 1486, 1493, 1495, 1498, 1503, 1507, 1509, 1527, 2168, 2696, 2956, 2978, 2991, 3017, 3021, 3030, 3037, 3040, 3045, 3064, 3074, 3076, 3077, 3083, 3091, 3099, 3106, 3108, 3135, 3135, 3176, 3460, 3492, 3512
Zero-point energy: 241.4 kcal/mol
Entropy at 298.15 K (vibrations below 60 cm^-1 counted as 60): 677.1 J/(mol K)
Rotational constants (GHz): 0.300, 0.156, 0.116

46
C#C[C@]1(CCl)S[C@@](CS)(CN[C@H]2CCCCS2)C[C@H]1NC C15H25ClN2S3
N -3.62 2.02 -0.80
C -2.40 -0.12 -0.68
C -2.29 -0.05 -2.21
H 2.90 -3.41 1.76
H -3.23 0.27 -2.64
C -2.61 1.28 -0.07
H 1.93 -0.97 -1.56
H 3.07 -3.09 -1.98
C 2.74 -1.26 -0.89
C -0.22 1.00 0.52
N 2.27 0.70 0.61
H -4.46 1.45 -0.81
H 3.13 1.13 0.30
C 1.15 1.29 -0.11
H 1.50 -1.22 0.86
H -1.17 0.94 2.45
H -5.26 -2.32 0.29
H -0.98 2.21 -1.11
H -3.12 4.00 -0.34
S 0.44 2.65 2.72
H 4.64 -3.29 2.02
H 1.73 2.39 2.47
C -1.25 1.96 -0.08
H -1.50 0.63 -2.50
C 4.04 -3.28 -0.07
S -0.83 -0.69 0.07
H -4.82 3.72 -0.67
C -0.17 1.07 2.05
H 3.66 -0.77 -1.23
H 4.13 -4.36 -0.17
C 2.42 -0.75 0.50
C -3.50 -1.01 -0.29
Cl -1.91 -1.64 -2.91
H -2.90 1.12 0.98
C -4.44 -1.69 0.01
H 1.30 2.37 -0.06
H 1.97 -3.25 -0.63
H 4.99 -2.84 -0.40
H 0.45 0.27 2.44
C -3.94 3.30 -0.19
S 3.72 -1.16 1.70
H 1.10 1.01 -1.17
C 2.91 -2.78 -0.95
H -4.13 3.23 0.89
C 3.82 -2.94 1.40
H -1.25 2.89 0.49